Calculated positions (Å), relaxed molecules. Atoms in the order of the SMILES, hydrogens last

**NC(=O)[C@H]1CC=CCC1**

Angles: N1–C2–O3 122°, N1–C2–C4 116°, O3–C2–C4 122°, C2–C4–C5 110°, C2–C4–C9 109°, C5–C4–C9 110°, C4–C5–C6 112°, C5–C6–C7 124°, C6–C7–C8 123°, C7–C8–C9 112°, C4–C9–C8 111°

Positions:
N1 -1.336 1.603 -2.135
C2 -0.515 1.630 -1.051
O3 -0.160 2.673 -0.536
C4 -0.118 0.276 -0.499
C5 1.386 0.223 -0.248
C6 1.768 -0.963 0.589
C7 0.891 -1.693 1.280
C8 -0.576 -1.379 1.331
C9 -0.871 0.021 0.810
H10 -1.624 2.476 -2.539
H11 -1.569 0.747 -2.598
H12 -0.392 -0.508 -1.214
H13 1.922 0.190 -1.199
H14 1.687 1.151 0.244
H15 2.819 -1.228 0.619
H16 1.241 -2.550 1.844
H17 -1.131 -2.122 0.748
H18 -0.935 -1.475 2.357
H19 -0.544 0.769 1.535
H20 -1.944 0.157 0.664

**CC(=O)O/C=N/C(=O)C[S@](C)=O**

Angles: C1–C2–O3 127°, C1–C2–O4 110°, O3–C2–O4 123°, C2–O4–C5 117°, O4–C5–N6 118°, C5–N6–C7 118°, N6–C7–O8 124°, N6–C7–C9 114°, O8–C7–C9 122°, C7–C9–S10 109°, C9–S10–C11 98°, C9–S10–O12 106°, C11–S10–O12 107°

Positions:
C1 -2.555 0.653 -3.579
C2 -1.465 0.054 -2.755
O3 -0.958 -1.018 -2.898
O4 -1.094 0.944 -1.762
C5 -0.168 0.514 -0.867
N6 0.233 1.336 -0.003
C7 1.216 0.915 0.897
O8 2.363 0.702 0.583
C9 0.730 0.796 2.321
S10 0.292 -0.946 2.652
C11 1.957 -1.608 2.681
O12 -0.346 -1.459 1.414
H13 -2.814 -0.027 -4.381
H14 -2.223 1.609 -3.981
H15 -3.422 0.843 -2.948
H16 0.128 -0.525 -0.956
H17 1.506 1.089 3.025
H18 -0.178 1.370 2.480
H19 2.485 -1.207 3.544
H20 2.471 -1.352 1.756
H21 1.842 -2.684 2.777